## Reaction enthalpies from bond strengths, computed (gas phase, 298.15 K, bond dissociation enthalpies in kJ/mol, from a machine-learned potential, ±2 kJ/mol)

CC(C)C(C)CC=O + OO → CC(CC=O)C(C)(C)O + O
Broken: C-H in CC(C)C(C)CC=O 403.5, O-O in OO 209.5
Formed: C-O in CC(CC=O)C(C)(C)O 400.9, H-O in O 496.4
ΔH = 613.0 - 897.3 = -284.3 kJ/mol